Bond lengths and angles, calculated (gas phase, atoms numbered as in the SMILES, hydrogens last):

**COC/C=C\C=N/C1CCC1**

bond: length (Å)
C1-O2: 1.409
O2-C3: 1.411
C3-C4: 1.494
C4=C5: 1.341
C5-C6: 1.463
C6=N7: 1.279
N7-C8: 1.446
C8-C9: 1.538
C9-C10: 1.544
C10-C11: 1.544
C11-C8: 1.548

angle: value (degrees)
C1-O2-C3: 111.3
O2-C3-C4: 107.6
C3-C4-C5: 126.9
C4-C5-C6: 124.3
C5-C6-N7: 127.5
C6-N7-C8: 119.0
N7-C8-C9: 116.2
N7-C8-C11: 118.1
C9-C8-C11: 88.0
C8-C9-C10: 88.4
C9-C10-C11: 88.0
C10-C11-C8: 88.0

**CC(=O)/C=C/[C@H]1C[C@H]1[N+](=O)[O-]**

bond: length (Å)
C1-C2: 1.504
C2=O3: 1.214
C2-C4: 1.491
C4=C5: 1.335
C5-C6: 1.476
C6-C7: 1.497
C7-C8: 1.488
C8-N9: 1.464
N9=O10: 1.222
N9-O11: 1.222
C8-C6: 1.527

angle: value (degrees)
C1-C2-O3: 122.3
C1-C2-C4: 115.9
O3-C2-C4: 121.8
C2-C4-C5: 120.4
C4-C5-C6: 126.4
C5-C6-C7: 124.1
C5-C6-C8: 121.8
C7-C6-C8: 59.0
C6-C7-C8: 61.5
C7-C8-N9: 118.6
C7-C8-C6: 59.5
N9-C8-C6: 117.6
C8-N9-O10: 118.8
C8-N9-O11: 116.0

**CC(=O)/C=C\[C@H]1C[C@H]1[N+](=O)[O-]**

bond: length (Å)
C1-C2: 1.507
C2=O3: 1.217
C2-C4: 1.485
C4=C5: 1.343
C5-C6: 1.469
C6-C7: 1.508
C7-C8: 1.485
C8-N9: 1.465
N9=O10: 1.224
N9-O11: 1.221
C8-C6: 1.522

angle: value (degrees)
C1-C2-O3: 121.3
C1-C2-C4: 115.2
O3-C2-C4: 123.5
C2-C4-C5: 126.7
C4-C5-C6: 126.0
C5-C6-C7: 119.5
C5-C6-C8: 121.0
C7-C6-C8: 58.7
C6-C7-C8: 61.1
C7-C8-N9: 118.9
C7-C8-C6: 60.2
N9-C8-C6: 119.1
C8-N9-O10: 118.8
C8-N9-O11: 116.2

**NC[C@H]1CCC[C@H](P(=O)(O)O)C1**

bond: length (Å)
N1-C2: 1.461
C2-C3: 1.527
C3-C4: 1.530
C4-C5: 1.526
C5-C6: 1.525
C6-C7: 1.533
C7-P8: 1.788
P8=O9: 1.464
P8-O10: 1.595
P8-O11: 1.594
C7-C12: 1.535
C12-C3: 1.531

angle: value (degrees)
N1-C2-C3: 110.5
C2-C3-C4: 112.8
C2-C3-C12: 111.4
C4-C3-C12: 110.6
C3-C4-C5: 112.3
C4-C5-C6: 111.4
C5-C6-C7: 110.5
C6-C7-P8: 110.4
C6-C7-C12: 111.0
P8-C7-C12: 112.7
C7-P8-O9: 117.8
C7-P8-O10: 103.4
C7-P8-O11: 102.8
O9-P8-O10: 113.2